Proton affinities of COCC(=O)NCC(N)=O (calculated, gas phase, 298.15 K, ±0.5 kcal/mol)

| ion formed | atom | proton affinity (kcal/mol) |
| --- | --- | --- |
| COCC(=[OH+])NCC(N)=O | O | 221.5 |